Computed isomers (gas phase, 298.15 K)

C12H8F3N5O3S (±1 kcal/mol)

isomer	enthalpy above the lowest of these (kcal/mol)
NS(=O)(=O)c1ncc2oc(C(F)(F)F)nc2c1/N=C/c1ccc[nH]1	0.0
C#Cn1nc(Sc2cnc(C(=O)OC)nc2OC)nc1C(F)(F)F	49.9

C12H9NO3 (±0.3 kcal/mol)

isomer	enthalpy above the lowest of these (kcal/mol)
N#Cc1ccc([C@H](C=O)/C=C\C(=O)O)cc1	0.0
N#Cc1ccc([C@H](C=O)/C=C/C(=O)O)cc1	1.1